Calculated isomers (gas phase, 298.15 K)

C13H19N3O4S3 (±0.3 kcal/mol)

isomer: enthalpy above the lowest of these (kcal/mol)
C#C[C@H]1CC[C@@](C)(Sc2nnns2)[C@H](S(C)(=O)=O)C1(OC)OC: 1.9
C#C[C@H]1CC[C@@](C)(Sc2nnns2)[C@@H](S(C)(=O)=O)C1(OC)OC: 1.8
C#C[C@H]1CC[C@](C)(Sc2nnns2)[C@H](S(C)(=O)=O)C1(OC)OC: 1.5
C#C[C@H]1CC[C@](C)(Sc2nnns2)[C@@H](S(C)(=O)=O)C1(OC)OC: 0.0

C9H15BN4O4S (±0.8 kcal/mol)

O=S(=O)(Nc1cnnnc1B(O)O)C1CCCCC1: 42.9
CO[C@]1(NC(=O)Nc2nc(B(O)O)cs2)CCNC1: 0.0

C16H26O2 (±0.3 kcal/mol)

O=C(OC1CCCCCC1)[C@]12CCCC[C@@H]1CC2: 8.5
O=C(OC1CCCCCC1)[C@]12CCCC[C@H]1CC2: 0.0

C8H10F2O2 (±0.2 kcal/mol)

O=C(O)[C@H]1C=CCC[C@H]1C(F)F: 0.3
O=C(O)[C@H]1C=CCC[C@@H]1C(F)F: 0.0

C7H12O2S3 (±0.2 kcal/mol)

C=C[C@H](S/C=C\SC)S(C)(=O)=O: 0.3
C=C[C@H](S/C=C/SC)S(C)(=O)=O: 0.0

C9H11NO3 (±0.2 kcal/mol)

NC[C@H]1C(=O)OC[C@H]1c1ccco1: 2.2
NC[C@H]1C(=O)OC[C@@H]1c1ccco1: 0.0